# Conformers (calculated, gas phase, atoms numbered as in the SMILES, hydrogens last, from a machine-learned potential, ±0.1 kcal/mol)

## CO[C@@H]1S[C@H]1[C@@H](C)CC[C@@H]1CC[C@@H](C(F)F)CCS1

conformer: shape | energy above the lowest (kcal/mol)
1: C1-O2-C3-S4 -80°; S4-C5-C6-C7 -79°; C5-C6-C8-C9 168°; C6-C8-C9-C10 -179°; C8-C9-C10-C11 -169° | 0.00
2: C1-O2-C3-S4 -78°; S4-C5-C6-C7 -62°; C5-C6-C8-C9 83°; C6-C8-C9-C10 -168°; C8-C9-C10-C11 -165° | 0.03
3: C1-O2-C3-S4 -78°; S4-C5-C6-C7 165°; C5-C6-C8-C9 177°; C6-C8-C9-C10 -55°; C8-C9-C10-C11 -55° | 0.72
4: C1-O2-C3-S4 -78°; S4-C5-C6-C7 163°; C5-C6-C8-C9 175°; C6-C8-C9-C10 180°; C8-C9-C10-C11 -173° | 1.15
5: C1-O2-C3-S4 163°; S4-C5-C6-C7 163°; C5-C6-C8-C9 176°; C6-C8-C9-C10 -55°; C8-C9-C10-C11 -56° | 1.82

## CO[C@@H]1S[C@@H]2CC[C@H](C=O)NC[C@@H]2[C@@H]1S(N)(=O)=O

1: C1-O2-C3-S4 -70°; C7-C8-C9-O10 -130°; C13-C14-S15-N16 -62°; C14-S15-N16-H35 154° | 0.00
2: C1-O2-C3-S4 -69°; C7-C8-C9-O10 5°; C13-C14-S15-N16 -71°; C14-S15-N16-H35 81°; hydrogen bond N16-H···O2 2.15 Å | 0.69
3: C1-O2-C3-S4 -74°; C7-C8-C9-O10 -132°; C13-C14-S15-N16 69°; C14-S15-N16-H35 109° | 1.27
4: C1-O2-C3-S4 -69°; C7-C8-C9-O10 0°; C13-C14-S15-N16 -63°; C14-S15-N16-H35 -75°; hydrogen bond N16-H···O2 2.29 Å | 1.37

## CO[C@@H]1S[C@H]2CC[C@@H](C=O)NC[C@@H]2[C@@H]1S(N)(=O)=O

1: C1-O2-C3-S4 -74°; C7-C8-C9-O10 134°; C13-C14-S15-N16 -60°; C14-S15-N16-H35 153° | 0.00
2: C1-O2-C3-S4 -77°; C7-C8-C9-O10 134°; C13-C14-S15-N16 69°; C14-S15-N16-H35 -132°; hydrogen bond N11-H···O10 2.17 Å | 0.80
3: C1-O2-C3-S4 -73°; C7-C8-C9-O10 -16°; C13-C14-S15-N16 -61°; C14-S15-N16-H35 -80° | 0.87
4: C1-O2-C3-S4 -78°; C7-C8-C9-O10 134°; C13-C14-S15-N16 66°; C14-S15-N16-H35 104°; hydrogen bond N11-H···O10 2.18 Å | 1.43
5: C1-O2-C3-S4 -65°; C7-C8-C9-O10 142°; C13-C14-S15-N16 173°; C14-S15-N16-H35 85° | 1.74

## CO[C@@H]1S[C@@H]2CCN[C@H]2c2n[nH]nc21

1: C1-O2-C3-S4 74° | 0.00
2: C1-O2-C3-S4 74° | 0.29
3: C1-O2-C3-S4 -163° | 0.91
4: C1-O2-C3-S4 -152° | 1.52

## CO[C@@H]1S[C@H]2CCN[C@H]2c2n[nH]nc21

1: C1-O2-C3-S4 -167° | 0.00
2: C1-O2-C3-S4 -168° | 1.03
3: C1-O2-C3-S4 62° | 1.67
4: C1-O2-C3-S4 -167° | 1.95
5: C1-O2-C3-S4 73° | 2.27

## CO[C@@H]1SC[C@@H]([C@@H](OCS)c2c(F)cc(O)nc2F)C[C@H]1C(C)C

1: C1-O2-C3-S4 -73°; C5-C6-C7-O8 64°; C6-C7-O8-C9 -166°; C7-O8-C9-S10 71°; O8-C9-S10-H35 69°; O2 on C3 equatorial; C7 on C6 equatorial; C22 on C21 equatorial | 0.00
2: C1-O2-C3-S4 -71°; C5-C6-C7-O8 -60°; C6-C7-O8-C9 -173°; C7-O8-C9-S10 64°; O8-C9-S10-H35 -89°; O2 on C3 equatorial; C7 on C6 equatorial; C22 on C21 equatorial | 0.36
3: C1-O2-C3-S4 -73°; C5-C6-C7-O8 -176°; C6-C7-O8-C9 -135°; C7-O8-C9-S10 -66°; O8-C9-S10-H35 -66°; O2 on C3 equatorial; C7 on C6 equatorial; C22 on C21 equatorial | 1.58
4: C1-O2-C3-S4 -72°; C5-C6-C7-O8 -59°; C6-C7-O8-C9 -167°; C7-O8-C9-S10 -177°; O8-C9-S10-H35 72°; O2 on C3 equatorial; C7 on C6 equatorial; C22 on C21 equatorial | 2.32
5: C1-O2-C3-S4 66°; C5-C6-C7-O8 -177°; C6-C7-O8-C9 -140°; C7-O8-C9-S10 -72°; O8-C9-S10-H35 85°; O2 on C3 equatorial; C7 on C6 equatorial; C22 on C21 equatorial | 2.60